## Computed geometry (isolated molecules, Å, at the energy minimum)

23
C8H12O3
C 0.001 2.193 -1.328
C 0.181 -3.591 1.874
H -1.248 -1.983 -0.769
H -0.582 2.277 0.803
C -0.739 -2.693 1.188
H -1.854 2.909 -0.342
C -0.374 -2.060 -0.121
O 0.309 -0.119 1.125
H -1.467 -2.160 1.787
C 0.208 3.588 -0.806
H -0.139 4.408 -1.414
C 0.195 -0.678 0.063
O -0.937 -4.106 1.142
H 0.352 -2.677 -0.651
H 1.568 1.366 -0.133
C 1.082 1.191 -1.091
H -0.506 2.102 -2.279
H 0.115 -3.704 2.947
O 0.561 -0.156 -1.116
H 1.823 1.210 -1.887
H 1.148 -3.793 1.430
C -0.812 2.691 -0.167
H 1.117 3.784 -0.255

Structure: O=C(C[C@@H]1CO1)OCC1CC1

20
C6H7F3O4
O -2.366 1.341 -0.955
O -0.179 1.007 -0.231
C 0.083 -0.318 -0.408
H -0.788 2.656 -1.193
H 3.310 -1.703 1.777
F -4.228 1.831 0.013
C 1.681 -2.061 0.341
C 2.952 -2.360 0.993
F -2.942 3.457 -0.576
H 0.177 -1.110 1.536
O 2.918 -1.775 -0.312
C 0.887 -0.856 0.744
H 3.309 -3.380 1.026
H 1.121 -2.870 -0.110
H -0.803 1.150 -2.185
C -0.997 1.592 -1.216
H 1.542 -0.076 1.126
F -2.407 2.225 1.094
C -2.970 2.202 -0.114
O -0.301 -0.949 -1.351

Structure: O=C(C[C@@H]1CO1)OCOC(F)(F)F

28
C11H11NO5
C 0.131 2.646 0.104
O -1.160 -1.634 0.052
C -0.584 -1.287 -0.947
H -0.255 -4.023 -0.737
C -0.695 1.021 1.682
C 0.053 1.612 2.691
H 1.326 -2.075 -1.339
H 1.502 4.113 0.906
H -1.764 1.627 -1.451
H 0.674 -4.113 -3.711
O 1.581 2.846 4.553
H -1.300 0.151 1.893
O 2.281 4.335 3.145
C 0.887 3.249 1.099
C -1.457 0.890 -0.715
N 1.625 3.347 3.440
H 0.361 -1.808 -2.792
C 0.831 2.715 2.377
C -0.122 -3.598 -1.724
H 0.042 1.237 3.702
C 0.324 -2.167 -1.766
H -2.328 0.372 -0.321
O -0.651 -0.046 -1.461
C 0.146 -4.493 -2.845
O -1.158 -3.939 -2.646
C -0.662 1.533 0.385
H 0.220 -5.558 -2.672
H 0.154 3.045 -0.901

Structure: O=C(C[C@@H]1CO1)OCc1ccc([N+](=O)[O-])cc1

23
C7H12O4
O 2.191 -0.459 0.003
C -1.581 -1.283 -2.746
H 3.636 0.299 1.285
H 1.757 -1.065 0.609
H -0.801 -1.751 -3.330
C 1.734 1.187 1.759
H 3.007 1.373 0.036
C -2.269 -0.464 -0.422
H -2.022 -0.385 -3.160
O -0.374 -0.717 1.400
H 1.553 0.472 2.563
H -3.095 -0.005 -0.956
H -2.625 -0.916 0.502
C 0.407 1.550 1.110
H -0.846 -2.098 -0.842
H -0.180 2.195 1.768
C -0.453 0.346 0.832
H 0.549 2.096 0.178
O -2.515 -2.191 -2.150
C -1.610 -1.484 -1.301
O -1.368 0.612 -0.111
C 2.727 0.611 0.764
H 2.177 2.075 2.211

Structure: O=C(CCCO)OC[C@@H]1CO1

17
C5H7ClF2O2
H 0.860 -0.023 2.515
O -0.390 -1.070 0.129
H -0.708 -2.638 -1.105
C -0.159 -1.701 -1.130
C 0.199 0.482 1.807
H 0.387 2.365 2.841
C 0.487 1.966 1.837
H 0.902 -1.875 -1.284
F -2.038 -0.733 -2.148
Cl -0.680 2.843 0.809
O 1.392 0.244 -0.267
F -0.433 -1.503 -3.422
H -0.259 0.143 -2.305
H -0.828 0.269 2.092
C 0.485 -0.097 0.446
C -0.693 -0.852 -2.259
H 1.475 2.179 1.444

Structure: O=C(CCCl)OCC(F)F

21
C6H11ClO3
H -2.023 3.354 -0.348
O -0.112 -0.259 0.885
H -2.071 1.125 0.808
H 0.066 -3.003 -1.816
Cl -0.891 1.869 -1.760
H -1.398 2.398 1.850
O 0.962 -1.206 -2.070
C -1.122 2.764 -0.225
H 1.445 -1.228 1.845
H -0.847 -1.644 -1.164
H 1.693 -2.886 -0.020
H 0.077 -2.929 0.684
C 1.098 -1.044 0.829
C 0.154 -2.062 -1.276
O 1.110 1.571 1.356
H 1.857 -0.470 0.303
C 0.767 -2.321 0.095
C -1.238 1.809 0.946
C 0.054 1.048 1.106
H 0.680 -0.301 -1.916
H -0.260 3.413 -0.112

Structure: O=C(CCCl)OCCCO